# Computed electron affinities of radicals (isolated molecules, 298.15 K, ±0.5 kcal/mol)

| radical | anion | electron affinity (kcal/mol) |
| --- | --- | --- |
| COC(=O)CC=CO[O] | COC(=O)CC=CO[O-] | 43.9 |
| COC(=O)[CH]C=COO | COC(=O)[CH-]C=COO | 47.6 |
| NC[C]1C=CC=CC1=O | NC[c-]1ccccc1=O | 57.0 |